Conformers, calculated (isolated molecules, atoms numbered as in the SMILES, hydrogens last, ±0.4 kJ/mol):

**CON1CC[C@@H](NC(C)=O)C1**

conformer: shape, ΔE (kJ/mol)
- 1: C1-O2-N3-C4 107°; C5-C6-N7-C8 -98°; C6-N7-C8-C9 174°; hydrogen bond N7-H···O2 2.26 Å, 0.0
- 2: C1-O2-N3-C4 -122°; C5-C6-N7-C8 55°; C6-N7-C8-C9 -180°, 5.3
- 3: C1-O2-N3-C4 -138°; C5-C6-N7-C8 55°; C6-N7-C8-C9 180°, 5.4
- 4: C1-O2-N3-C4 -123°; C5-C6-N7-C8 -82°; C6-N7-C8-C9 174°, 6.0
- 5: C1-O2-N3-C4 -130°; C5-C6-N7-C8 -162°; C6-N7-C8-C9 -172°, 7.3

**CON1CC[C@@H](SC)C1**

- 1: C1-O2-N3-C4 -124°; C5-C6-S7-C8 -71°, 0.0
- 2: C1-O2-N3-C4 -123°; C5-C6-S7-C8 59°, 3.1
- 3: C1-O2-N3-C4 125°; C5-C6-S7-C8 63°, 3.8
- 4: C1-O2-N3-C4 -124°; C5-C6-S7-C8 65°, 4.0
- 5: C1-O2-N3-C4 124°; C5-C6-S7-C8 -178°, 4.1

**CON1CCCC1**

- 1: C1-O2-N3-C4 -127°, 0.0
- 2: C1-O2-N3-C4 -126°, 1.4

**CS(=O)(=O)[C@@H]1CCN(Br)C1**

- 1: C1-S2-C5-C6 -71°, 0.0
- 2: C1-S2-C5-C6 64°, 0.5
- 3: C1-S2-C5-C6 176°, 1.6
- 4: C1-S2-C5-C6 -71°, 2.6
- 5: C1-S2-C5-C6 56°, 7.3

**CS(=O)(=O)[C@@H]1CCN(CO)C1**

- 1: C1-S2-C5-C6 63°; C7-N8-C9-O10 59°; N8-C9-O10-H22 83°, 0.0
- 2: C1-S2-C5-C6 64°; C7-N8-C9-O10 64°; N8-C9-O10-H22 -82°, 0.2
- 3: C1-S2-C5-C6 175°; C7-N8-C9-O10 173°; N8-C9-O10-H22 -56°, 0.9
- 4: C1-S2-C5-C6 -70°; C7-N8-C9-O10 70°; N8-C9-O10-H22 55°, 2.0
- 5: C1-S2-C5-C6 63°; C7-N8-C9-O10 61°; N8-C9-O10-H22 178°, 2.5

**CS(=O)(=O)[C@@H]1CCN(Cl)C1**

- 1: C1-S2-C5-C6 -70°, 0.0
- 2: C1-S2-C5-C6 64°, 1.0
- 3: C1-S2-C5-C6 176°, 2.1
- 4: C1-S2-C5-C6 -71°, 3.0
- 5: C1-S2-C5-C6 56°, 7.8